Calculated conformers (isolated molecules, atoms numbered as in the SMILES, hydrogens last, ±0.1 kcal/mol)

N#Cc1ccc(C(=O)/C=C/CO)cc1

| conformer | shape | relative energy (kcal/mol) |
| --- | --- | --- |
| 1 | C5-C6-C7-O8 15°; C6-C7-C9-C10 -171°; C9-C10-C11-O12 -1°; C10-C11-O12-H21 178° | 0.00 |
| 2 | C5-C6-C7-O8 -163°; C6-C7-C9-C10 -167°; C9-C10-C11-O12 5°; C10-C11-O12-H21 70° | 0.17 |
| 3 | C5-C6-C7-O8 31°; C6-C7-C9-C10 28°; C9-C10-C11-O12 -1°; C10-C11-O12-H21 -69° | 1.34 |
| 4 | C5-C6-C7-O8 -162°; C6-C7-C9-C10 -170°; C9-C10-C11-O12 -127°; C10-C11-O12-H21 59° | 1.40 |
| 5 | C5-C6-C7-O8 32°; C6-C7-C9-C10 27°; C9-C10-C11-O12 3°; C10-C11-O12-H21 -176° | 1.52 |

N#CNS(=O)(=O)[C@]1(C=O)CCCS[C@@](O)(C#Cc2cnc[nH]2)C1

| conformer | shape | relative energy (kcal/mol) |
| --- | --- | --- |
| 1 | C2-N3-S4-O5 -159°; N3-S4-C7-C8 61°; S4-C7-C8-O9 -75°; S13-C14-O15-H32 70° | 0.00 |
| 2 | C2-N3-S4-O5 -28°; N3-S4-C7-C8 -157°; S4-C7-C8-O9 -104°; S13-C14-O15-H32 60°; hydrogen bond N3-H···O15 2.19 Å; hydrogen bond N22-H···N1 2.15 Å | 0.19 |
| 3 | C2-N3-S4-O5 161°; N3-S4-C7-C8 171°; S4-C7-C8-O9 136°; S13-C14-O15-H32 55°; hydrogen bond N3-H···O15 2.05 Å | 0.29 |
| 4 | C2-N3-S4-O5 31°; N3-S4-C7-C8 -66°; S4-C7-C8-O9 74°; S13-C14-O15-H32 74° | 1.00 |

CS[C@H](O)CC(=O)CC=O

| conformer | shape | relative energy (kcal/mol) |
| --- | --- | --- |
| 1 | C1-S2-C3-O4 -55°; S2-C3-O4-H15 -80°; S2-C3-C5-C6 63°; C3-C5-C6-O7 55°; C5-C6-C8-C9 -63°; hydrogen bond O4-H···O7 1.98 Å | 0.00 |
| 2 | C1-S2-C3-O4 -54°; S2-C3-O4-H15 -73°; S2-C3-C5-C6 67°; C3-C5-C6-O7 36°; C5-C6-C8-C9 77°; hydrogen bond O4-H···O7 1.96 Å | 0.43 |
| 3 | C1-S2-C3-O4 -60°; S2-C3-O4-H15 -67°; S2-C3-C5-C6 72°; C3-C5-C6-O7 16°; C5-C6-C8-C9 74°; hydrogen bond O4-H···O7 2.01 Å | 1.19 |
| 4 | C1-S2-C3-O4 -64°; S2-C3-O4-H15 171°; S2-C3-C5-C6 -179°; C3-C5-C6-O7 -1°; C5-C6-C8-C9 108°; hydrogen bond O4-H···O7 2.15 Å | 1.20 |